Tautomers (computed, gas phase, 298.15 K, ±1.5 to 4 kJ/mol):

tautomer A	tautomer B	ΔH (A to B) (kJ/mol)	ΔG (A to B) (kJ/mol)	B at equilibrium (%)
NCCOC(=O)CN	N=CC(O)OCCN	94	99	<1
NCCOC(=O)CN	NC=C(O)OCCN	97	102	<1
CCC1(Sc2ccnc3ncnnc23)SOCC1NC=NO	CCC1(Sc2ccnc3ncnnc23)SOCC1N=CNO	38	38	<1
CCC1(Sc2ccnc3ncnnc23)SOCC1NC=NO	CCC1(Sc2ccnc3ncnnc23)SOCC1NCN=O	126	124	<1
CC(C)c1cccnc1N[N+](=O)[O-]	CC(C)c1ccc[nH]c1=N[N+](=O)[O-]	7	8	4